**Computed reaction enthalpies from bond strengths (isolated molecules, 298.15 K, bond dissociation enthalpies in kJ/mol, ±2 kJ/mol)**

CC(=O)OCNC(=O)OCCc1ccccc1 + CCl → C + CC(=O)OCNC(=O)OCCc1ccc(Cl)cc1
Broken: H-C in CC(=O)OCNC(=O)OCCc1ccccc1 472.7, C-Cl in CCl 349.7
Formed: H-C in C 438.0, C-Cl in CC(=O)OCNC(=O)OCCc1ccc(Cl)cc1 404.3
ΔH = 822.4 - 842.3 = -19.9 kJ/mol

CC(=O)OCCCS(C)(=O)=O + OO → O + CC(=O)OC(O)CCS(C)(=O)=O
Broken: H-C in CC(=O)OCCCS(C)(=O)=O 411.8, O-O in OO 209.5
Formed: H-O in O 496.4, C-O in CC(=O)OC(O)CCS(C)(=O)=O 430.9
ΔH = 621.3 - 927.3 = -306.0 kJ/mol

COC(=O)CSCCl + CCl → C + COC(=O)CSC(Cl)Cl
Broken: H-C in COC(=O)CSCCl 393.6, C-Cl in CCl 349.7
Formed: H-C in C 438.0, C-Cl in COC(=O)CSC(Cl)Cl 306.6
ΔH = 743.3 - 744.6 = -1.3 kJ/mol